**Calculated torsional profiles of C[C@@H](C#N)[C@@H]1CO1 (gas phase, the rest relaxed at each angle, atoms numbered as in the SMILES, hydrogens last, ±0.1 kcal/mol)**

C1-C2-C5-C6 angle (degrees)  energy (kcal/mol)
0                            2.7
30                           1.6
60                           2.5
90                           3.4
120                          0.9
150                          0.0
180                          1.7
210                          2.7
240                          1.2
270                          0.8
300                          3.4
330                          5.3